**Isomers (computed, gas phase, 298.15 K, ±0.2 kcal/mol)**

C8H12O4:

isomer: ΔH relative to the lowest isomer listed (kcal/mol)
CCC(=O)/C=C/[C@H](O)OC(C)=O: 0.0
CCC(=O)/C=C\[C@H](O)OC(C)=O: 1.3

C6H8F3NO4S:

NS(=O)(=O)[C@H]1C[C@@H]1C(=O)OCC(F)(F)F: 0.0
NS(=O)(=O)[C@H]1C[C@H]1C(=O)OCC(F)(F)F: 1.9

C19H30OS:

C#C[C@]12CC[C@H](C(C)(C)C)[C@@H](OC3CCCC3)[C@@H]1CCS2: 0.0
C#C[C@]12CC[C@H](C(C)(C)C)[C@H](OC3CCCC3)[C@@H]1CCS2: 0.1
C#C[C@]12CC[C@H](C(C)(C)C)[C@H](OC3CCCC3)[C@H]1CCS2: 0.6
C#C[C@]12CC[C@@H](C(C)(C)C)[C@H](OC3CCCC3)[C@H]1CCS2: 1.6

C13H22O:

C1CCO[C@H]2[C@H](CC1)C[C@@H]1CCC[C@@H]12: 0.0
C1CCO[C@H]2[C@@H](CC1)C[C@H]1CCC[C@H]12: 0.3
C1CCO[C@H]2[C@H](CC1)C[C@H]1CCC[C@H]12: 1.6
C1CCO[C@H]2[C@H](CC1)C[C@H]1CCC[C@@H]12: 10.2